# Computed conformers (isolated molecules, atoms numbered as in the SMILES, hydrogens last, ±0.1 kcal/mol)

## COC(=O)[C@H]1C(=O)OC[C@@H]1c1ccncc1

conformer: shape | energy above the lowest (kcal/mol)
1: C1-O2-C3-O4 4°; O2-C3-C5-C6 91°; C9-C10-C11-C12 126° | 0.00
2: C1-O2-C3-O4 3°; O2-C3-C5-C6 90°; C9-C10-C11-C12 -34° | 0.63
3: C1-O2-C3-O4 3°; O2-C3-C5-C6 99°; C9-C10-C11-C12 63° | 0.82
4: C1-O2-C3-O4 -3°; O2-C3-C5-C6 -61°; C9-C10-C11-C12 -126° | 1.27
5: C1-O2-C3-O4 -2°; O2-C3-C5-C6 -51°; C9-C10-C11-C12 146° | 1.84

## COC(=O)[C@H]1COC(=O)[C@H]1CN

1: C1-O2-C3-O4 -8°; O2-C3-C5-C6 166°; C8-C10-C11-N12 53°; C10-C11-N12-H22 169° | 0.00
2: C1-O2-C3-O4 2°; O2-C3-C5-C6 23°; C8-C10-C11-N12 66°; C10-C11-N12-H22 -79° | 0.05
3: C1-O2-C3-O4 8°; O2-C3-C5-C6 -21°; C8-C10-C11-N12 49°; C10-C11-N12-H22 -78° | 0.13
4: C1-O2-C3-O4 -1°; O2-C3-C5-C6 -168°; C8-C10-C11-N12 66°; C10-C11-N12-H22 -77° | 0.68
5: C1-O2-C3-O4 -1°; O2-C3-C5-C6 173°; C8-C10-C11-N12 -65°; C10-C11-N12-H22 53° | 1.14

## COC(=O)[C@H]1COC(=O)[C@@H]1OC(F)(F)F

1: C1-O2-C3-O4 -2°; O2-C3-C5-C6 120°; C8-C10-O11-C12 146°; C10-O11-C12-F13 179° | 0.00
2: C1-O2-C3-O4 0°; O2-C3-C5-C6 99°; C8-C10-O11-C12 78°; C10-O11-C12-F13 141° | 2.33

## COC(=O)[C@H]1COC(=O)[C@H]1S(C)(=O)=O

1: C1-O2-C3-O4 -9°; O2-C3-C5-C6 170°; C8-C10-S11-C12 -69° | 0.00
2: C1-O2-C3-O4 8°; O2-C3-C5-C6 -25°; C8-C10-S11-C12 -70° | 0.81
3: C1-O2-C3-O4 -3°; O2-C3-C5-C6 103°; C8-C10-S11-C12 22° | 0.96
4: C1-O2-C3-O4 -9°; O2-C3-C5-C6 157°; C8-C10-S11-C12 55° | 2.33

## COC(=O)[C@H]1COC(=O)[C@@H]1S(C)(=O)=O

1: C1-O2-C3-O4 0°; O2-C3-C5-C6 63°; C8-C10-S11-C12 65° | 0.00
2: C1-O2-C3-O4 0°; O2-C3-C5-C6 -163°; C8-C10-S11-C12 66° | 0.71
3: C1-O2-C3-O4 0°; O2-C3-C5-C6 -94°; C8-C10-S11-C12 65° | 1.48

## COC(=O)[C@H]1COC(=O)[C@H]1c1ccc(OC)cc1

1: C1-O2-C3-O4 -4°; O2-C3-C5-C6 175°; C8-C10-C11-C12 31°; C13-C14-O15-C16 0° | 0.00
2: C1-O2-C3-O4 -4°; O2-C3-C5-C6 173°; C8-C10-C11-C12 -150°; C13-C14-O15-C16 0° | 0.28
3: C1-O2-C3-O4 -5°; O2-C3-C5-C6 154°; C8-C10-C11-C12 36°; C13-C14-O15-C16 -179° | 0.73